**Calculated acidities (isolated molecules, 298.15 K, from a machine-learned potential, ±0.5 kcal/mol)**

CC(=O)CC(O)COP(=O)(O)O

| ion formed | atom | deprotonation enthalpy (kcal/mol) |
| --- | --- | --- |
| CC(=O)CC(O)COP(=O)([O-])O | O | 323.3 |

NC(=O)C1CCCC(C2CC2)C1

| ion formed | atom | deprotonation enthalpy (kcal/mol) |
| --- | --- | --- |
| [NH-]C(=O)C1CCCC(C2CC2)C1 | N | 358.2 |
| NC(=O)[C-]1CCCC(C2CC2)C1 | C | 374.3 |

C#CCNC(=O)OCC(N)=O

| ion formed | atom | deprotonation enthalpy (kcal/mol) |
| --- | --- | --- |
| C#CC[N-]C(=O)OCC(N)=O | N | 343.5 |
| [C-]#CCNC(=O)OCC(N)=O | C | 364.9 |
| C#CCNC(=O)O[CH-]C(N)=O | C | 371.2 |

CC(C)C1C(=O)NC(=O)C1OC(F)(F)F

| ion formed | atom | deprotonation enthalpy (kcal/mol) |
| --- | --- | --- |
| CC(C)C1C(=O)[N-]C(=O)C1OC(F)(F)F | N | 332.0 |
| CC(C)C1C(=O)NC(=O)[C-]1OC(F)(F)F | C | 346.8 |

CC(=O)CC1C=C([Si](C)(C)C)C1

| ion formed | atom | deprotonation enthalpy (kcal/mol) |
| --- | --- | --- |
| CC(=O)[CH-]C1C=C([Si](C)(C)C)C1 | C | 362.5 |
| [CH2-]C(=O)CC1C=C([Si](C)(C)C)C1 | C | 365.5 |

NS(=O)(=O)C1(C=O)CCCCC1

| ion formed | atom | deprotonation enthalpy (kcal/mol) |
| --- | --- | --- |
| [NH-]S(=O)(=O)C1(C=O)CCCCC1 | N | 337.1 |

N#CCCCCC(N)=O

| ion formed | atom | deprotonation enthalpy (kcal/mol) |
| --- | --- | --- |
| N#CCCCCC([NH-])=O | N | 352.2 |
| N#C[CH-]CCCC(N)=O | C | 362.2 |
| N#CCCC[CH-]C(N)=O | C | 366.0 |

OCc1nnc(O)s1

| ion formed | atom | deprotonation enthalpy (kcal/mol) |
| --- | --- | --- |
| [O-]c1nnc(CO)s1 | O | 320.9 |
| [O-]Cc1nnc(O)s1 | O | 356.3 |